## Conformers, computed (gas phase, atoms numbered as in the SMILES, hydrogens last, from a machine-learned potential, ±0.4 kJ/mol)

### C[C@H]1OCC[C@@H]1CO[C@@H](S)C(C)(C)c1ccc(/C=N\O)nn1

conformer,shape,ΔE (kJ/mol)
1,C5-C6-C7-O8 64°; C6-C7-O8-C9 -177°; C7-O8-C9-S10 75°; O8-C9-S10-H35 -111°; O8-C9-C11-C12 174°; hydrogen bond O20-H···N21 1.74 Å,0.00
2,C5-C6-C7-O8 -51°; C6-C7-O8-C9 -177°; C7-O8-C9-S10 73°; O8-C9-S10-H35 54°; O8-C9-C11-C12 59°,3.20
3,C5-C6-C7-O8 -179°; C6-C7-O8-C9 178°; C7-O8-C9-S10 70°; O8-C9-S10-H35 69°; O8-C9-C11-C12 -57°; hydrogen bond O20-H···N21 1.74 Å,4.41
4,C5-C6-C7-O8 -53°; C6-C7-O8-C9 179°; C7-O8-C9-S10 69°; O8-C9-S10-H35 70°; O8-C9-C11-C12 61°,5.31
5,C5-C6-C7-O8 67°; C6-C7-O8-C9 -176°; C7-O8-C9-S10 74°; O8-C9-S10-H35 57°; O8-C9-C11-C12 -64°; hydrogen bond O20-H···N21 1.74 Å,6.45

### O=C(Nc1ncccc1COc1nccs1)[C@H]1CC[C@H](/C=N\O)C1

conformer,shape,ΔE (kJ/mol)
1,O1-C2-N3-C4 10°; C2-N3-C4-N5 130°; C8-C9-C10-O11 32°; C9-C10-O11-C12 73°; C10-O11-C12-N13 4°,0.00
2,O1-C2-N3-C4 -11°; C2-N3-C4-N5 -130°; C8-C9-C10-O11 -34°; C9-C10-O11-C12 -73°; C10-O11-C12-N13 -6°,0.01
3,O1-C2-N3-C4 4°; C2-N3-C4-N5 135°; C8-C9-C10-O11 135°; C9-C10-O11-C12 -68°; C10-O11-C12-N13 -10°,1.80
4,O1-C2-N3-C4 -4°; C2-N3-C4-N5 -133°; C8-C9-C10-O11 -139°; C9-C10-O11-C12 65°; C10-O11-C12-N13 12°,6.34
5,O1-C2-N3-C4 9°; C2-N3-C4-N5 130°; C8-C9-C10-O11 34°; C9-C10-O11-C12 75°; C10-O11-C12-N13 5°,6.62

### O=S(=O)(NC1CC1)[C@]12CCC[C@H]1Cc1ccccc1NC2

conformer,shape,ΔE (kJ/mol)
1,O1-S2-N4-C5 -6°; S2-N4-C5-C6 163°; O1-S2-C8-C9 58°,0.00
2,O1-S2-N4-C5 -147°; S2-N4-C5-C6 -172°; O1-S2-C8-C9 176°,0.32
3,O1-S2-N4-C5 -171°; S2-N4-C5-C6 132°; O1-S2-C8-C9 55°,3.30
4,O1-S2-N4-C5 66°; S2-N4-C5-C6 84°; O1-S2-C8-C9 -74°,5.16
5,O1-S2-N4-C5 -55°; S2-N4-C5-C6 -140°; O1-S2-C8-C9 59°,8.99

### CO[C@H]1[C@H](CO[C@@H]2CCCCOCC2)C[C@H]2[C@@H](CCO)C[C@@]21Br

conformer,shape,ΔE (kJ/mol)
1,C1-O2-C3-C4 178°; C3-C4-C5-O6 -65°; C4-C5-O6-C7 175°; C5-O6-C7-C8 -82°; C16-C17-C18-C19 167°,0.00
2,C1-O2-C3-C4 178°; C3-C4-C5-O6 -66°; C4-C5-O6-C7 171°; C5-O6-C7-C8 -84°; C16-C17-C18-C19 174°,0.81
3,C1-O2-C3-C4 178°; C3-C4-C5-O6 -63°; C4-C5-O6-C7 -167°; C5-O6-C7-C8 -148°; C16-C17-C18-C19 -73°,0.99
4,C1-O2-C3-C4 178°; C3-C4-C5-O6 175°; C4-C5-O6-C7 -173°; C5-O6-C7-C8 -148°; C16-C17-C18-C19 176°,7.87

### C[N+](C)([O-])CCc1ccco1

conformer,shape,ΔE (kJ/mol)
1,C1-N2-C5-C6 73°; N2-C5-C6-C7 -78°; C5-C6-C7-C8 132°,0.00
2,C1-N2-C5-C6 67°; N2-C5-C6-C7 169°; C5-C6-C7-C8 -112°,1.28
3,C1-N2-C5-C6 68°; N2-C5-C6-C7 -115°; C5-C6-C7-C8 -120°,7.34
4,C1-N2-C5-C6 48°; N2-C5-C6-C7 62°; C5-C6-C7-C8 -124°,7.38

### COC=C=CCc1ccc(C)cc1

conformer,shape,ΔE (kJ/mol)
1,C1-O2-C3-C4 0°; C4-C5-C6-C7 -112°; C5-C6-C7-C8 -87°,0.00
2,C1-O2-C3-C4 1°; C4-C5-C6-C7 113°; C5-C6-C7-C8 -89°,0.04
3,C1-O2-C3-C4 0°; C4-C5-C6-C7 -118°; C5-C6-C7-C8 -93°,0.05
4,C1-O2-C3-C4 0°; C4-C5-C6-C7 -118°; C5-C6-C7-C8 -109°,0.89
5,C1-O2-C3-C4 0°; C4-C5-C6-C7 -117°; C5-C6-C7-C8 87°,1.43